Calculated effects of one substituent (gas phase, 298.15 K, ±0.5 kcal/mol):

Bond dissociation enthalpy

| substituent | molecule | product | bond dissociation enthalpy (kcal/mol) |
| --- | --- | --- | --- |
| bromo | CC(=O)OCCCCBr | CC(=O)OCC[CH]CBr + [H] | 96.0 |
| methylthio | CSCCCCOC(C)=O | CSC[CH]CCOC(C)=O + [H] | 97.5 |
| hydroxymethyl | CC(=O)OCCCCCO | CC(=O)OCC[CH]CCO + [H] | 98.2 |
| aminomethyl | CC(=O)OCCCCCN | CC(=O)OCC[CH]CCN + [H] | 98.3 |
| acetoxy | CC(=O)OCCCCOC(C)=O | CC(=O)OC[CH]CCOC(C)=O + [H] | 98.4 |
| mercapto | CC(=O)OCCCCS | CC(=O)OCC[CH]CS + [H] | 98.4 |
| chloro | CC(=O)OCCCCCl | CC(=O)OCC[CH]CCl + [H] | 98.6 |
| tert-butyl | CC(=O)OCCCCC(C)(C)C | CC(=O)OCC[CH]CC(C)(C)C + [H] | 98.6 |
| hydroxy | CC(=O)OCCCCO | CC(=O)OCC[CH]CO + [H] | 98.7 |
| carbamoyl | CC(=O)OCCCCC(N)=O | CC(=O)OCC[CH]CC(N)=O + [H] | 98.8 |
| dimethylamino | CC(=O)OCCCCN(C)C | CC(=O)OCC[CH]CN(C)C + [H] | 98.8 |
| phenyl | CC(=O)OCCCCc1ccccc1 | CC(=O)OCC[CH]Cc1ccccc1 + [H] | 98.8 |
| isopropyl | CC(=O)OCCCCC(C)C | CC(=O)OCC[CH]CC(C)C + [H] | 98.9 |
| methylsulfonyl | CC(=O)OCCCCS(C)(=O)=O | CC(=O)OCC[CH]CS(C)(=O)=O + [H] | 98.9 |
| H | CCCCOC(C)=O | C[CH]CCOC(C)=O + [H] | 99.0 |
| benzyl | CC(=O)OCCCCCc1ccccc1 | CC(=O)OCC[CH]CCc1ccccc1 + [H] | 99.1 |
| formyl | CC(=O)OCCCCC=O | CC(=O)OCC[CH]CC=O + [H] | 99.2 |
| acetyl | CC(=O)CCCCOC(C)=O | CC(=O)C[CH]CCOC(C)=O + [H] | 99.2 |
| methyl | CCCCCOC(C)=O | CC[CH]CCOC(C)=O + [H] | 99.2 |
| ethynyl | C#CCCCCOC(C)=O | C#CC[CH]CCOC(C)=O + [H] | 99.2 |
| acetamido | CC(=O)NCCCCOC(C)=O | CC(=O)NC[CH]CCOC(C)=O + [H] | 99.3 |
| amino | CC(=O)OCCCCN | CC(=O)OCC[CH]CN + [H] | 99.4 |
| ethyl | CCCCCCOC(C)=O | CCC[CH]CCOC(C)=O + [H] | 99.4 |
| cyclopropyl | CC(=O)OCCCCC1CC1 | CC(=O)OCC[CH]CC1CC1 + [H] | 99.4 |
| carboxy | CC(=O)OCCCCC(=O)O | CC(=O)OCC[CH]CC(=O)O + [H] | 99.5 |
| methoxycarbonyl | COC(=O)CCCCOC(C)=O | COC(=O)C[CH]CCOC(C)=O + [H] | 99.5 |
| vinyl | C=CCCCCOC(C)=O | C=CC[CH]CCOC(C)=O + [H] | 99.7 |
| nitro | CC(=O)OCCCC[N+](=O)[O-] | CC(=O)OCC[CH]C[N+](=O)[O-] + [H] | 99.8 |
| methoxy | COCCCCOC(C)=O | COC[CH]CCOC(C)=O + [H] | 99.9 |
| trifluoromethyl | CC(=O)OCCCCC(F)(F)F | CC(=O)OCC[CH]CC(F)(F)F + [H] | 100.1 |
| fluoro | CC(=O)OCCCCF | CC(=O)OCC[CH]CF + [H] | 100.1 |
| cyano | CC(=O)OCCCCC#N | CC(=O)OCC[CH]CC#N + [H] | 100.2 |

| substituent | molecule | product | bond dissociation enthalpy (kcal/mol) |
| --- | --- | --- | --- |
| methoxycarbonyl | COC(=O)CNOC(C)=O | [CH2]C(=O)ONCC(=O)OC + [H] | 98.5 |
| carboxymethyl | CC(=O)ONCCC(=O)O | [CH2]C(=O)ONCCC(=O)O + [H] | 98.5 |
| hydroxymethyl | CC(=O)ONCCO | [CH2]C(=O)ONCCO + [H] | 98.6 |
| isopropyl | CC(=O)ONCC(C)C | [CH2]C(=O)ONCC(C)C + [H] | 98.6 |
| ethyl | CCCNOC(C)=O | [CH2]C(=O)ONCCC + [H] | 98.6 |
| dimethylamino | CC(=O)ONCN(C)C | [CH2]C(=O)ONCN(C)C + [H] | 98.6 |
| methyl | CCNOC(C)=O | [CH2]C(=O)ONCC + [H] | 98.6 |
| H | CNOC(C)=O | [CH2]C(=O)ONC + [H] | 98.6 |
| propargyl | C#CCCNOC(C)=O | C#CCCNOC([CH2])=O + [H] | 98.6 |
| silyl | CC(=O)ONC[SiH3] | [CH2]C(=O)ONC[SiH3] + [H] | 98.6 |
| acetyl | CC(=O)CNOC(C)=O | [CH2]C(=O)ONCC(C)=O + [H] | 98.7 |
| dihydroxyboryl | CC(=O)ONCB(O)O | [CH2]C(=O)ONCB(O)O + [H] | 98.7 |
| methylsulfinyl | CC(=O)ONCS(C)=O | [CH2]C(=O)ONCS(C)=O + [H] | 98.7 |
| nitro | CC(=O)ONC[N+](=O)[O-] | [CH2]C(=O)ONC[N+](=O)[O-] + [H] | 98.8 |
| methoxy | COCNOC(C)=O | [CH2]C(=O)ONCOC + [H] | 98.8 |
| carbamoyl | CC(=O)ONCC(N)=O | [CH2]C(=O)ONCC(N)=O + [H] | 98.8 |
| 2-furyl | CC(=O)ONCc1ccco1 | [CH2]C(=O)ONCc1ccco1 + [H] | 98.8 |
| methoxymethyl | COCCNOC(C)=O | [CH2]C(=O)ONCCOC + [H] | 98.8 |
| hydroxy | CC(=O)ONCO | [CH2]C(=O)ONCO + [H] | 98.8 |
| 4-chlorophenyl | CC(=O)ONCc1ccc(Cl)cc1 | [CH2]C(=O)ONCc1ccc(Cl)cc1 + [H] | 98.8 |
| methylthio | CSCNOC(C)=O | [CH2]C(=O)ONCSC + [H] | 98.8 |
| 4-pyridyl | CC(=O)ONCc1ccncc1 | [CH2]C(=O)ONCc1ccncc1 + [H] | 98.9 |
| 4-(trifluoromethyl)phenyl | CC(=O)ONCc1ccc(C(F)(F)F)cc1 | [CH2]C(=O)ONCc1ccc(C(F)(F)F)cc1 + [H] | 98.9 |
| dimethylphosphino | CC(=O)ONCP(C)C | [CH2]C(=O)ONCP(C)C + [H] | 98.9 |
| fluoromethyl | CC(=O)ONCCF | [CH2]C(=O)ONCCF + [H] | 98.9 |
| difluoromethyl | CC(=O)ONCC(F)F | [CH2]C(=O)ONCC(F)F + [H] | 98.9 |
| allyl | C=CCCNOC(C)=O | [CH2]C(=O)ONCCC=C + [H] | 98.9 |
| trifluoromethoxy | CC(=O)ONCOC(F)(F)F | [CH2]C(=O)ONCOC(F)(F)F + [H] | 99.0 |
| 4-methoxyphenyl | COc1ccc(CNOC(C)=O)cc1 | [CH2]C(=O)ONCc1ccc(OC)cc1 + [H] | 99.0 |
| 4-nitrophenyl | CC(=O)ONCc1ccc([N+](=O)[O-])cc1 | [CH2]C(=O)ONCc1ccc([N+](=O)[O-])cc1 + [H] | 99.0 |
| benzyl | CC(=O)ONCCc1ccccc1 | [CH2]C(=O)ONCCc1ccccc1 + [H] | 99.0 |
| cyanomethyl | CC(=O)ONCCC#N | [CH2]C(=O)ONCCC#N + [H] | 99.1 |
| acetamido | CC(=O)NCNOC(C)=O | [CH2]C(=O)ONCNC(C)=O + [H] | 99.1 |
| 4-aminophenyl | CC(=O)ONCc1ccc(N)cc1 | [CH2]C(=O)ONCc1ccc(N)cc1 + [H] | 99.2 |
| aminomethyl | CC(=O)ONCCN | [CH2]C(=O)ONCCN + [H] | 99.2 |
| phenoxy | CC(=O)ONCOc1ccccc1 | [CH2]C(=O)ONCOc1ccccc1 + [H] | 99.4 |
| methylsulfonyl | CC(=O)ONCS(C)(=O)=O | [CH2]C(=O)ONCS(C)(=O)=O + [H] | 99.5 |
| cyclopropyl | CC(=O)ONCC1CC1 | [CH2]C(=O)ONCC1CC1 + [H] | 99.6 |
| ethynyl | C#CCNOC(C)=O | C#CCNOC([CH2])=O + [H] | 99.8 |
| acetoxy | CC(=O)OCNOC(C)=O | [CH2]C(=O)ONCOC(C)=O + [H] | 101.0 |

Proton affinity

| substituent | molecule | product | proton affinity (kcal/mol) |
| --- | --- | --- | --- |
| fluoro | CS(=O)(=O)OCCF | CS(=O)(=O)[OH+]CCF | 175.1 |
| trifluoromethoxy | CS(=O)(=O)OCCOC(F)(F)F | CS(=O)(=O)[OH+]CCOC(F)(F)F | 175.4 |
| H | CCOS(C)(=O)=O | CC[OH+]S(C)(=O)=O | 177.1 |
| chloro | CS(=O)(=O)OCCCl | CS(=O)(=O)[OH+]CCCl | 177.7 |
| 4-cyanophenyl | CS(=O)(=O)OCCc1ccc(C#N)cc1 | CS(=O)(=O)[OH+]CCc1ccc(C#N)cc1 | 177.7 |
| bromo | CS(=O)(=O)OCCBr | CS(=O)(=O)[OH+]CCBr | 178.4 |
| methyl | CCCOS(C)(=O)=O | CCC[OH+]S(C)(=O)=O | 178.7 |
| silyl | CS(=O)(=O)OCC[SiH3] | CS(=O)(=O)[OH+]CC[SiH3] | 178.9 |
| difluoromethyl | CS(=O)(=O)OCCC(F)F | CS(=O)(=O)[OH+]CCC(F)F | 179.1 |
| ethyl | CCCCOS(C)(=O)=O | CCCC[OH+]S(C)(=O)=O | 179.8 |
| cyanomethyl | CS(=O)(=O)OCCCC#N | CS(=O)(=O)[OH+]CCCC#N | 180.3 |
| ethynyl | C#CCCOS(C)(=O)=O | C#CCC[OH+]S(C)(=O)=O | 181.4 |
| mercapto | CS(=O)(=O)OCCS | CS(=O)(=O)[OH+]CCS | 181.7 |
| 4-chlorophenyl | CS(=O)(=O)OCCc1ccc(Cl)cc1 | CS(=O)(=O)[OH+]CCc1ccc(Cl)cc1 | 182.0 |
| 4-fluorophenyl | CS(=O)(=O)OCCc1ccc(F)cc1 | CS(=O)(=O)[OH+]CCc1ccc(F)cc1 | 182.2 |
| tert-butyl | CC(C)(C)CCOS(C)(=O)=O | CC(C)(C)CC[OH+]S(C)(=O)=O | 182.4 |
| hydroxy | CS(=O)(=O)OCCO | CS(=O)(=O)[OH+]CCO | 182.4 |
| cyclobutyl | CS(=O)(=O)OCCC1CCC1 | CS(=O)(=O)[OH+]CCC1CCC1 | 183.0 |
| trimethylsilyl | C[Si](C)(C)CCOS(C)(=O)=O | C[Si](C)(C)CC[OH+]S(C)(=O)=O | 183.6 |
| vinyl | C=CCCOS(C)(=O)=O | C=CCC[OH+]S(C)(=O)=O | 184.1 |
| phenoxy | CS(=O)(=O)OCCOc1ccccc1 | CS(=O)(=O)[OH+]CCOc1ccccc1 | 184.3 |
| 2-thienyl | CS(=O)(=O)OCCc1cccs1 | CS(=O)(=O)[OH+]CCc1cccs1 | 184.3 |
| phenyl | CS(=O)(=O)OCCc1ccccc1 | CS(=O)(=O)[OH+]CCc1ccccc1 | 184.4 |
| propynyl | CC#CCCOS(C)(=O)=O | CC#CCC[OH+]S(C)(=O)=O | 185.3 |
| cyclopropyl | CS(=O)(=O)OCCC1CC1 | CS(=O)(=O)[OH+]CCC1CC1 | 185.3 |
| 4-methylphenyl | Cc1ccc(CCOS(C)(=O)=O)cc1 | Cc1ccc(CC[OH+]S(C)(=O)=O)cc1 | 185.9 |
| 2-furyl | CS(=O)(=O)OCCc1ccco1 | CS(=O)(=O)[OH+]CCc1ccco1 | 186.5 |
| 4-methoxyphenyl | COc1ccc(CCOS(C)(=O)=O)cc1 | COc1ccc(CC[OH+]S(C)(=O)=O)cc1 | 186.5 |
| propargyl | C#CCCCOS(C)(=O)=O | C#CCCC[OH+]S(C)(=O)=O | 186.9 |
| allyl | C=CCCCOS(C)(=O)=O | C=CCCC[OH+]S(C)(=O)=O | 187.6 |
| 4-aminophenyl | CS(=O)(=O)OCCc1ccc(N)cc1 | CS(=O)(=O)[OH+]CCc1ccc(N)cc1 | 188.1 |
| dihydroxyboryl | CS(=O)(=O)OCCB(O)O | CS(=O)(=O)[OH+]CCB(O)O | 192.6 |